Enthalpies of isomers (computed, gas phase, 298.15 K, from a machine-learned potential, ±0.19 kcal/mol)

C7H10N2

{"isomer": "C=CCN(C)/C=C/C#N", "relative_enthalpy_kcal_per_mol": 0.0}
{"isomer": "C=CCN(C)/C=C\\C#N", "relative_enthalpy_kcal_per_mol": 1.3}

C6H9NO

{"isomer": "N#CC[C@@H]1C[C@H]1CO", "relative_enthalpy_kcal_per_mol": 0.0}
{"isomer": "N#CC[C@@H]1C[C@@H]1CO", "relative_enthalpy_kcal_per_mol": 0.3}

C7H12N2O2S

{"isomer": "CS(=O)(=O)[C@@H]1CCNC[C@@H]1C#N", "relative_enthalpy_kcal_per_mol": 0.0}
{"isomer": "CS(=O)(=O)[C@@H]1CCNC[C@H]1C#N", "relative_enthalpy_kcal_per_mol": 0.4}